Computed bond strengths (gas phase, 298.15 K, machine-learned potential, ±0.5 kcal/mol):

CSCN(C)C(=O)CC(N)=O:

| bond | radicals formed | bond dissociation enthalpy (kcal/mol) |
| --- | --- | --- |
| C-S | C[S] + [CH2]N(C)C(=O)CC(N)=O | 67.1 |
| C-S | [CH3] + CN(C[S])C(=O)CC(N)=O | 75.3 |
| C-C | CSCN(C)[C]=O + [CH2]C(N)=O | 84.2 |
| C-N | [CH2]SC + C[N]C(=O)CC(N)=O | 84.9 |
| C-C | [CH2]C(=O)N(C)CSC + N[C]=O | 86.1 |
| C-N | CSC[N]C(=O)CC(N)=O + [CH3] | 91.1 |
| C-H | CS[CH]N(C)C(=O)CC(N)=O + [H] | 92.8 |
| C-H | CSCN(C)C(=O)[CH]C(N)=O + [H] | 93.3 |
| C-N | C[N]CSC + NC(=O)C[C]=O | 94.2 |
| C-H | [CH2]N(CSC)C(=O)CC(N)=O + [H] | 94.4 |
| C-H | [CH2]SCN(C)C(=O)CC(N)=O + [H] | 94.9 |
| C-N | CSCN(C)C(=O)C[C]=O + [NH2] | 101.7 |
| N-H | CSCN(C)C(=O)CC([NH])=O + [H] | 114.9 |

Cl[SiH2]OCCc1ccccc1:

| bond | radicals formed | bond dissociation enthalpy (kcal/mol) |
| --- | --- | --- |
| C-C | [CH2]O[SiH2]Cl + [CH2]c1ccccc1 | 77.4 |
| C-H | Cl[SiH2]OC[CH]c1ccccc1 + [H] | 91.0 |
| Si-H | Cl[SiH]OCCc1ccccc1 + [H] | 92.9 |
| C-H | Cl[SiH2]O[CH]Cc1ccccc1 + [H] | 97.6 |
| C-O | [O][SiH2]Cl + [CH2]Cc1ccccc1 | 99.5 |
| C-C | [CH2]CO[SiH2]Cl + [c]1ccccc1 | 104.6 |
| C-H | Cl[SiH2]OCCc1[c]cccc1 + [H] | 112.5 |
| C-H | Cl[SiH2]OCCc1c[c]ccc1 + [H] | 112.6 |
| C-H | Cl[SiH2]OCCc1cc[c]cc1 + [H] | 113.0 |
| Cl-Si | [Cl] + [SiH2]OCCc1ccccc1 | 115.8 |
| O-Si | [SiH2]Cl + [O]CCc1ccccc1 | 118.6 |

CC(=O)NC1CCCCC1C#N:

| bond | radicals formed | bond dissociation enthalpy (kcal/mol) |
| --- | --- | --- |
| C-C | [CH3] + N#CC1CCCCC1N[C]=O | 87.7 |
| C-H | CC(=O)NC1CCCC[C]1C#N + [H] | 90.5 |
| C-H | CC(=O)N[C]1CCCCC1C#N + [H] | 95.7 |
| C-N | C[C]=O + N#CC1CCCCC1[NH] | 96.6 |
| C-H | [CH2]C(=O)NC1CCCCC1C#N + [H] | 96.6 |
| C-N | CC([NH])=O + N#CC1[CH]CCCC1 | 97.1 |
| C-H | CC(=O)NC1C[CH]CCC1C#N + [H] | 97.4 |
| C-H | CC(=O)NC1CC[CH]CC1C#N + [H] | 97.9 |
| C-H | CC(=O)NC1[CH]CCCC1C#N + [H] | 98.3 |
| C-H | CC(=O)NC1CCC[CH]C1C#N + [H] | 98.7 |
| N-H | CC(=O)[N]C1CCCCC1C#N + [H] | 107.0 |
| C-C | CC(=O)NC1[CH]CCCC1 + [C]#N | 120.2 |

OB(O)c1ccoc1:

| bond | radicals formed | bond dissociation enthalpy (kcal/mol) |
| --- | --- | --- |
| O-H | [O]B(O)c1ccoc1 + [H] | 117.5 |
| C-H | OB(O)c1[c]coc1 + [H] | 118.8 |
| C-H | OB(O)c1[c]occ1 + [H] | 120.0 |
| C-H | OB(O)c1c[c]oc1 + [H] | 120.0 |
| C-B | O[B]O + [c]1ccoc1 | 127.1 |
| B-O | [OH] + O[B]c1ccoc1 | 150.3 |

CC(C)(C)N1CCC(C=O)C1:

| bond | radicals formed | bond dissociation enthalpy (kcal/mol) |
| --- | --- | --- |
| C-N | C[C](C)C + O=CC1CC[N]C1 | 75.2 |
| C-C | [CH3] + C[C](C)N1CCC(C=O)C1 | 81.2 |
| C-C | CC(C)(C)N1C[CH]CC1 + [CH]=O | 81.7 |
| C-H | CC(C)(C)N1CC[C](C=O)C1 + [H] | 86.7 |
| C-H | CC(C)(C)N1[CH]C(C=O)CC1 + [H] | 88.5 |
| C-H | CC(C)(C)N1CCC([C]=O)C1 + [H] | 89.4 |
| C-H | CC(C)(C)N1[CH]CC(C=O)C1 + [H] | 89.5 |
| C-H | CC(C)(C)N1C[CH]C(C=O)C1 + [H] | 97.5 |
| C-H | [CH2]C(C)(C)N1CCC(C=O)C1 + [H] | 102.6 |

CC(C)C1CCN(F)CC1:

| bond | radicals formed | bond dissociation enthalpy (kcal/mol) |
| --- | --- | --- |
| F-N | CC(C)C1CC[N]CC1 + [F] | 72.1 |
| C-C | C[CH]C + FN1CC[CH]CC1 | 85.8 |
| C-C | [CH3] + C[CH]C1CCN(F)CC1 | 87.0 |
| C-H | CC(C)C1C[CH]N(F)CC1 + [H] | 95.7 |
| C-H | C[C](C)C1CCN(F)CC1 + [H] | 96.4 |
| C-H | CC(C)[C]1CCN(F)CC1 + [H] | 97.1 |
| C-H | CC(C)C1[CH]CN(F)CC1 + [H] | 99.6 |
| C-H | [CH2]C(C)C1CCN(F)CC1 + [H] | 101.7 |

NCC=C(C1CC1)C1CO1:

| bond | radicals formed | bond dissociation enthalpy (kcal/mol) |
| --- | --- | --- |
| C-N | [NH2] + [CH2]C=C(C1CC1)C1CO1 | 68.7 |
| C-H | N[CH]C=C(C1CC1)C1CO1 + [H] | 76.2 |
| C-C | [CH2]N + [CH]=C(C1CC1)C1CO1 | 93.5 |
| C-H | NCC=C([C]1CO1)C1CC1 + [H] | 93.9 |
| C-H | NCC=C([C]1CC1)C1CO1 + [H] | 94.1 |
| N-H | [NH]CC=C(C1CC1)C1CO1 + [H] | 100.6 |
| C-C | NCC=[C]C1CC1 + [CH]1CO1 | 102.6 |
| C-H | NCC=C(C1CC1)C1[CH]O1 + [H] | 103.7 |
| C-C | NCC=[C]C1CO1 + [CH]1CC1 | 107.6 |
| C-H | NC[C]=C(C1CC1)C1CO1 + [H] | 108.4 |
| C-H | NCC=C(C1[CH]C1)C1CO1 + [H] | 109.0 |

CO[SiH2]OC(F)(F)F:

| bond | radicals formed | bond dissociation enthalpy (kcal/mol) |
| --- | --- | --- |
| Si-H | CO[SiH]OC(F)(F)F + [H] | 95.1 |
| C-O | [CH3] + [O][SiH2]OC(F)(F)F | 95.1 |
| C-H | [CH2]O[SiH2]OC(F)(F)F + [H] | 97.2 |
| C-O | CO[SiH2][O] + F[C](F)F | 114.7 |
| O-Si | C[O] + FC(F)(F)O[SiH2] | 120.1 |
| C-F | CO[SiH2]O[C](F)F + [F] | 126.8 |
| O-Si | CO[SiH2] + [O]C(F)(F)F | 132.8 |